Calculated bond dissociation enthalpies (gas phase, 298.15 K, from a machine-learned potential, ±0.6 kcal/mol)

CC(=O)c1ccc2nc(C(N)=O)[nH]c2c1

| bond | radicals formed | bond dissociation enthalpy (kcal/mol) |
| --- | --- | --- |
| C-C | [CH3] + NC(=O)c1nc2ccc([C]=O)cc2[nH]1 | 84.9 |
| C-C | C[C]=O + NC(=O)c1nc2cc[c]cc2[nH]1 | 98.7 |
| C-C | CC(=O)c1ccc2n[c][nH]c2c1 + N[C]=O | 109.8 |
| C-N | CC(=O)c1ccc2nc([C]=O)[nH]c2c1 + [NH2] | 107.0 |
| C-H | [CH2]C(=O)c1ccc2nc(C(N)=O)[nH]c2c1 + [H] | 96.7 |
| C-H | CC(=O)c1[c]cc2nc(C(N)=O)[nH]c2c1 + [H] | 112.3 |
| C-H | CC(=O)c1c[c]c2nc(C(N)=O)[nH]c2c1 + [H] | 114.8 |
| N-H | CC(=O)c1ccc2nc(C([NH])=O)[nH]c2c1 + [H] | 116.7 |
| N-H | CC(=O)c1ccc2c(c1)[N]C(C(N)=O)=N2 + [H] | 107.1 |
| C-H | CC(=O)c1[c]c2[nH]c(C(N)=O)nc2cc1 + [H] | 113.2 |

CC(=O)c1ccc2nc(C)[nH]c2c1

| bond | radicals formed | bond dissociation enthalpy (kcal/mol) |
| --- | --- | --- |
| C-C | [CH3] + Cc1nc2ccc([C]=O)cc2[nH]1 | 84.8 |
| C-C | C[C]=O + Cc1nc2cc[c]cc2[nH]1 | 99.5 |
| C-C | CC(=O)c1ccc2n[c][nH]c2c1 + [CH3] | 110.3 |
| C-H | [CH2]C(=O)c1ccc2nc(C)[nH]c2c1 + [H] | 96.8 |
| C-H | CC(=O)c1[c]cc2nc(C)[nH]c2c1 + [H] | 112.2 |
| C-H | CC(=O)c1c[c]c2nc(C)[nH]c2c1 + [H] | 114.7 |
| C-H | [CH2]c1nc2ccc(C(C)=O)cc2[nH]1 + [H] | 90.9 |
| N-H | CC(=O)c1ccc2c(c1)[N]C(C)=N2 + [H] | 99.6 |
| C-H | CC(=O)c1[c]c2[nH]c(C)nc2cc1 + [H] | 113.1 |

CC(=O)c1ccc2nc(CN)[nH]c2c1

| bond | radicals formed | bond dissociation enthalpy (kcal/mol) |
| --- | --- | --- |
| C-C | [CH3] + NCc1nc2ccc([C]=O)cc2[nH]1 | 84.6 |
| C-C | C[C]=O + NCc1nc2cc[c]cc2[nH]1 | 99.5 |
| C-C | CC(=O)c1ccc2n[c][nH]c2c1 + [CH2]N | 103.9 |
| C-N | [CH2]c1nc2ccc(C(C)=O)cc2[nH]1 + [NH2] | 75.9 |
| C-H | [CH2]C(=O)c1ccc2nc(CN)[nH]c2c1 + [H] | 96.8 |
| C-H | CC(=O)c1[c]cc2nc(CN)[nH]c2c1 + [H] | 112.0 |
| C-H | CC(=O)c1c[c]c2nc(CN)[nH]c2c1 + [H] | 114.6 |
| C-H | CC(=O)c1ccc2nc([CH]N)[nH]c2c1 + [H] | 83.3 |
| N-H | CC(=O)c1ccc2nc(C[NH])[nH]c2c1 + [H] | 100.1 |
| N-H | CC(=O)c1ccc2c(c1)[N]C(CN)=N2 + [H] | 101.1 |
| C-H | CC(=O)c1[c]c2[nH]c(CN)nc2cc1 + [H] | 113.0 |

CC(=O)c1ccc2nc(CO)[nH]c2c1

| bond | radicals formed | bond dissociation enthalpy (kcal/mol) |
| --- | --- | --- |
| C-C | [CH3] + O=[C]c1ccc2nc(CO)[nH]c2c1 | 84.7 |
| C-C | C[C]=O + OCc1nc2cc[c]cc2[nH]1 | 99.4 |
| C-C | CC(=O)c1ccc2n[c][nH]c2c1 + [CH2]O | 106.1 |
| C-O | [CH2]c1nc2ccc(C(C)=O)cc2[nH]1 + [OH] | 82.4 |
| C-H | [CH2]C(=O)c1ccc2nc(CO)[nH]c2c1 + [H] | 96.8 |
| C-H | CC(=O)c1[c]cc2nc(CO)[nH]c2c1 + [H] | 112.1 |
| C-H | CC(=O)c1c[c]c2nc(CO)[nH]c2c1 + [H] | 114.6 |
| C-H | CC(=O)c1ccc2nc([CH]O)[nH]c2c1 + [H] | 81.2 |
| O-H | CC(=O)c1ccc2nc(C[O])[nH]c2c1 + [H] | 105.2 |
| N-H | CC(=O)c1ccc2c(c1)[N]C(CO)=N2 + [H] | 99.1 |
| C-H | CC(=O)c1[c]c2[nH]c(CO)nc2cc1 + [H] | 113.0 |

CC(=O)c1ccc2nc(Cl)[nH]c2c1

| bond | radicals formed | bond dissociation enthalpy (kcal/mol) |
| --- | --- | --- |
| C-C | [CH3] + O=[C]c1ccc2nc(Cl)[nH]c2c1 | 85.2 |
| C-C | C[C]=O + Clc1nc2cc[c]cc2[nH]1 | 99.2 |
| C-Cl | CC(=O)c1ccc2n[c][nH]c2c1 + [Cl] | 98.7 |
| C-H | [CH2]C(=O)c1ccc2nc(Cl)[nH]c2c1 + [H] | 96.8 |
| C-H | CC(=O)c1[c]cc2nc(Cl)[nH]c2c1 + [H] | 112.3 |
| C-H | CC(=O)c1c[c]c2nc(Cl)[nH]c2c1 + [H] | 115.1 |
| N-H | CC(=O)c1ccc2c(c1)[N]C(Cl)=N2 + [H] | 98.8 |
| C-H | CC(=O)c1[c]c2[nH]c(Cl)nc2cc1 + [H] | 113.6 |

CC(=O)c1ccc2nc(F)[nH]c2c1

| bond | radicals formed | bond dissociation enthalpy (kcal/mol) |
| --- | --- | --- |
| C-C | [CH3] + O=[C]c1ccc2nc(F)[nH]c2c1 | 85.2 |
| C-C | C[C]=O + Fc1nc2cc[c]cc2[nH]1 | 99.3 |
| C-F | CC(=O)c1ccc2n[c][nH]c2c1 + [F] | 130.0 |
| C-H | [CH2]C(=O)c1ccc2nc(F)[nH]c2c1 + [H] | 96.8 |
| C-H | CC(=O)c1[c]cc2nc(F)[nH]c2c1 + [H] | 112.3 |
| C-H | CC(=O)c1c[c]c2nc(F)[nH]c2c1 + [H] | 115.1 |
| N-H | CC(=O)c1ccc2c(c1)[N]C(F)=N2 + [H] | 96.9 |
| C-H | CC(=O)c1[c]c2[nH]c(F)nc2cc1 + [H] | 113.7 |

CC(=O)c1ccc2nc(N(C)C)[nH]c2c1

| bond | radicals formed | bond dissociation enthalpy (kcal/mol) |
| --- | --- | --- |
| C-C | [CH3] + CN(C)c1nc2ccc([C]=O)cc2[nH]1 | 84.5 |
| C-C | C[C]=O + CN(C)c1nc2cc[c]cc2[nH]1 | 100.5 |
| C-N | CC(=O)c1ccc2n[c][nH]c2c1 + C[N]C | 105.4 |
| C-N | C[N]c1nc2ccc(C(C)=O)cc2[nH]1 + [CH3] | 69.8 |
| C-H | [CH2]C(=O)c1ccc2nc(N(C)C)[nH]c2c1 + [H] | 96.8 |
| C-H | CC(=O)c1[c]cc2nc(N(C)C)[nH]c2c1 + [H] | 112.0 |
| C-H | CC(=O)c1c[c]c2nc(N(C)C)[nH]c2c1 + [H] | 114.6 |
| C-H | [CH2]N(C)c1nc2ccc(C(C)=O)cc2[nH]1 + [H] | 92.3 |
| N-H | CC(=O)c1ccc2c(c1)[N]C(N(C)C)=N2 + [H] | 84.1 |
| C-H | CC(=O)c1[c]c2[nH]c(N(C)C)nc2cc1 + [H] | 113.2 |

CC(=O)c1ccc2nc(O)[nH]c2c1

| bond | radicals formed | bond dissociation enthalpy (kcal/mol) |
| --- | --- | --- |
| C-C | [CH3] + O=[C]c1ccc2nc(O)[nH]c2c1 | 84.9 |
| C-C | C[C]=O + Oc1nc2cc[c]cc2[nH]1 | 99.8 |
| C-O | CC(=O)c1ccc2n[c][nH]c2c1 + [OH] | 121.4 |
| C-H | [CH2]C(=O)c1ccc2nc(O)[nH]c2c1 + [H] | 96.8 |
| C-H | CC(=O)c1[c]cc2nc(O)[nH]c2c1 + [H] | 112.2 |
| C-H | CC(=O)c1c[c]c2nc(O)[nH]c2c1 + [H] | 114.8 |
| O-H | CC(=O)c1ccc2nc([O])[nH]c2c1 + [H] | 83.1 |
| N-H | CC(=O)c1ccc2c(c1)[N]C(O)=N2 + [H] | 95.5 |
| C-H | CC(=O)c1[c]c2[nH]c(O)nc2cc1 + [H] | 113.5 |